**Acidities of CSc1cccc(S(=O)(=O)NCF)c1 (computed, isolated molecules, 298.15 K, machine-learned potential, ±0.6 kcal/mol)**

ion formed,atom,deprotonation enthalpy (kcal/mol)
CSc1cccc(S(=O)(=O)[N-]CF)c1,N,333.3